**Reaction enthalpies from bond strengths, computed (isolated molecules, 298.15 K, bond dissociation enthalpies in kcal/mol, ±0.6 kcal/mol)**

FC(F)(F)C1CN(S)CCO1 + OO -> OC(F)(F)F + OC1CN(S)CCO1
Broken: C-C in FC(F)(F)C1CN(S)CCO1 95.5, O-O in OO 50.1
Formed: C-O in OC(F)(F)F 114.6, C-O in OC1CN(S)CCO1 99.2
ΔH = 145.6 - 213.8 = -68.2 kcal/mol